**Calculated electron affinities of radicals (gas phase, 298.15 K, ±0.5 kcal/mol)**

{"radical": "C[N]C1CCCC(O)C1", "anion": "C[N-]C1CCCC(O)C1", "electron_affinity_kcal_per_mol": 22.1}
{"radical": "[NH]Cc1ccc(C(F)(F)F)nc1", "anion": "[NH-]Cc1ccc(C(F)(F)F)nc1", "electron_affinity_kcal_per_mol": 34.3}
{"radical": "CNC1CCCC([O])C1", "anion": "CNC1CCCC([O-])C1", "electron_affinity_kcal_per_mol": 46.1}